Electron affinities of radicals, calculated (isolated molecules, 298.15 K, from a machine-learned potential, ±0.02 eV):

radical                         anion                            electron affinity (eV)
[CH2]C(=O)OC1COC(C(N)=O)C1      [CH2-]C(=O)OC1COC(C(N)=O)C1      2.241
CC(=O)OC1CO[C](C(N)=O)C1        CC(=O)OC1CO[C-](C(N)=O)C1        1.121
CC(=O)OC1COC(C([NH])=O)C1       CC(=O)OC1COC(C([NH-])=O)C1       3.167
[S]c1ccc2c(Cc3ccccc3)c[nH]c2c1  [S-]c1ccc2c(Cc3ccccc3)c[nH]c2c1  2.206
Sc1ccc2c(c1)[N]C=C2Cc1ccccc1    Sc1ccc2c(Cc3ccccc3)c[n-]c2c1     2.643
[CH2]C(=O)C=CC=O                [CH2-]C(=O)C=CC=O                2.589